Conformers (computed, isolated molecules, atoms numbered as in the SMILES, hydrogens last, machine-learned potential, ±0.1 kcal/mol):

**COC(=O)[C@H]1CC[C@@H](S(N)(=O)=O)[C@H]1N**

conformer	shape	energy above the lowest (kcal/mol)
1	C1-O2-C3-O4 -7°; O2-C3-C5-C6 -175°; C7-C8-S9-N10 -171°; C8-S9-N10-H24 -49°; C8-C13-N14-H27 85°; hydrogen bond N10-H···N14 2.15 Å	0.00
2	C1-O2-C3-O4 1°; O2-C3-C5-C6 67°; C7-C8-S9-N10 52°; C8-S9-N10-H24 46°; C8-C13-N14-H27 -80°; hydrogen bond N10-H···N14 2.15 Å; hydrogen bond N14-H···O4 2.06 Å	0.28
3	C1-O2-C3-O4 0°; O2-C3-C5-C6 43°; C7-C8-S9-N10 -62°; C8-S9-N10-H24 116°; C8-C13-N14-H27 -55°; hydrogen bond N14-H···O12 2.27 Å	1.59
4	C1-O2-C3-O4 0°; O2-C3-C5-C6 -160°; C7-C8-S9-N10 -61°; C8-S9-N10-H24 -119°; C8-C13-N14-H27 -50°; hydrogen bond N14-H···O12 2.21 Å	2.02
5	C1-O2-C3-O4 0°; O2-C3-C5-C6 -160°; C7-C8-S9-N10 -176°; C8-S9-N10-H24 -123°; C8-C13-N14-H27 -49°; hydrogen bond N14-H···O12 2.12 Å	2.38

**COC(=O)[C@H]1CC[C@@H](S(N)(=O)=O)[C@@H]1N**

conformer	shape	energy above the lowest (kcal/mol)
1	C1-O2-C3-O4 0°; O2-C3-C5-C6 55°; C7-C8-S9-N10 -67°; C8-S9-N10-H24 -111°; C8-C13-N14-H27 62°	0.00
2	C1-O2-C3-O4 0°; O2-C3-C5-C6 -172°; C7-C8-S9-N10 -67°; C8-S9-N10-H24 -110°; C8-C13-N14-H27 67°	0.76
3	C1-O2-C3-O4 -6°; O2-C3-C5-C6 -172°; C7-C8-S9-N10 -57°; C8-S9-N10-H24 -120°; C8-C13-N14-H27 180°	1.47
4	C1-O2-C3-O4 -1°; O2-C3-C5-C6 -179°; C7-C8-S9-N10 64°; C8-S9-N10-H24 -109°; C8-C13-N14-H27 178°	1.51

**C=C[C@H](N/C=C\c1ccco1)SC**

conformer	shape	energy above the lowest (kcal/mol)
1	C1-C2-C3-N4 17°; C2-C3-N4-C5 178°; C3-N4-C5-C6 -158°; C5-C6-C7-C8 -179°; C2-C3-S12-C13 67°	0.00
2	C1-C2-C3-N4 -120°; C2-C3-N4-C5 75°; C3-N4-C5-C6 -159°; C5-C6-C7-C8 -180°; C2-C3-S12-C13 -177°	1.22
3	C1-C2-C3-N4 3°; C2-C3-N4-C5 75°; C3-N4-C5-C6 -158°; C5-C6-C7-C8 -20°; C2-C3-S12-C13 -168°	1.39
4	C1-C2-C3-N4 -125°; C2-C3-N4-C5 -62°; C3-N4-C5-C6 157°; C5-C6-C7-C8 -180°; C2-C3-S12-C13 179°	1.58
5	C1-C2-C3-N4 -127°; C2-C3-N4-C5 57°; C3-N4-C5-C6 156°; C5-C6-C7-C8 179°; C2-C3-S12-C13 59°	1.66

**CN(C)[C@H]1CCN(C2CC2)C1**

conformer	shape	energy above the lowest (kcal/mol)
1	C1-N2-C4-C5 67°; C6-N7-C8-C9 -156°	0.00
2	C1-N2-C4-C5 176°; C6-N7-C8-C9 82°	0.98
3	C1-N2-C4-C5 174°; C6-N7-C8-C9 -155°	1.90
4	C1-N2-C4-C5 66°; C6-N7-C8-C9 -26°	3.52

**O=[N+]([O-])C(O)(O)CC(F)F**

conformer	shape	energy above the lowest (kcal/mol)
1	O1-N2-C4-O5 -35°; N2-C4-O5-H11 51°; N2-C4-O6-H12 162°; N2-C4-C7-C8 173°; C4-C7-C8-F9 60°	0.00
2	O1-N2-C4-O5 27°; N2-C4-O5-H11 -46°; N2-C4-O6-H12 -89°; N2-C4-C7-C8 66°; C4-C7-C8-F9 51°	0.51
3	O1-N2-C4-O5 -171°; N2-C4-O5-H11 -10°; N2-C4-O6-H12 82°; N2-C4-C7-C8 -73°; C4-C7-C8-F9 60°; hydrogen bond O5-H···O3 1.86 Å	0.55
4	O1-N2-C4-O5 169°; N2-C4-O5-H11 10°; N2-C4-O6-H12 -90°; N2-C4-C7-C8 51°; C4-C7-C8-F9 -178°; hydrogen bond O5-H···O3 1.89 Å	2.05
5	O1-N2-C4-O5 -147°; N2-C4-O5-H11 -52°; N2-C4-O6-H12 -169°; N2-C4-C7-C8 -179°; C4-C7-C8-F9 -50°	2.51

**N#C[C@H]1CC[C@H]1C(N)=O**

conformer	shape	energy above the lowest (kcal/mol)
1	C5-C6-C7-N8 -174°; C6-C7-N8-H16 -17°	0.00
2	C5-C6-C7-N8 55°; C6-C7-N8-H16 21°	1.31
3	C5-C6-C7-N8 23°; C6-C7-N8-H16 11°	3.63